Calculated conformers (gas phase, atoms numbered as in the SMILES, hydrogens last, ±0.4 kJ/mol):

CS/C=C\S(C)(=O)=O:

conformer: shape | ΔE (kJ/mol)
1: C1-S2-C3-C4 171°; C3-C4-S5-C6 -82° | 0.00
2: C1-S2-C3-C4 -180°; C3-C4-S5-C6 -179° | 15.94
3: C1-S2-C3-C4 88°; C3-C4-S5-C6 66° | 17.22

CC(=O)Oc1ccc2ccc(Br)cc2n1:

1: C1-C2-O4-C5 180°; C2-O4-C5-C6 69° | 0.00
2: C1-C2-O4-C5 33°; C2-O4-C5-C6 -152° | 9.82

C#CCNc1cccc(C)c1:

1: C2-C3-N4-C5 61°; C3-N4-C5-C6 -161° | 0.00
2: C2-C3-N4-C5 61°; C3-N4-C5-C6 21° | 0.24
3: C2-C3-N4-C5 170°; C3-N4-C5-C6 -163° | 1.15
4: C2-C3-N4-C5 -170°; C3-N4-C5-C6 -19° | 1.21
5: C2-C3-N4-C5 83°; C3-N4-C5-C6 161° | 4.00